A distorted molecule, computed positions (Å), relaxed positions (Å), forces (eV/Å, ±0.009) and work on the way back, half of force times distance (eV). Atoms in the order of the SMILES, hydrogens last

# C=C(C)C(=C)CO/C=C\S(C)(=O)=O

{"atoms": ["C", "C", "C", "C", "C", "C", "O", "C", "C", "S", "C", "O", "O", "H", "H", "H", "H", "H", "H", "H", "H", "H", "H", "H", "H", "H", "H"],
 "positions": [[-0.643, 2.066, -0.075], [-0.306, 1.689, -1.333], [-1.117, 2.211, -2.518], [0.772, 0.727, -1.59], [1.085, 0.325, -2.856], [1.627, 0.281, -0.487], [0.941, -0.422, 0.52], [0.257, -1.517, 0.144], [-0.635, -2.115, 0.909], [-1.151, -1.502, 2.485], [0.32, -1.633, 3.5], [-2.132, -2.476, 2.948], [-1.451, -0.116, 2.433], [-0.115, 1.634, 0.802], [-1.45, 2.75, 0.114], [-1.57, 1.401, -3.038], [-0.46, 2.74, -3.178], [-1.887, 2.9, -2.146], [0.484, 0.676, -3.712], [1.895, -0.35, -2.983], [2.096, 1.121, 0.029], [2.432, -0.378, -0.881], [0.515, -1.916, -0.814], [-1.152, -3.038, 0.636], [0.581, -2.714, 3.523], [1.059, -1.054, 3.028], [0.048, -1.285, 4.458]],
 "relaxed_positions": [[-0.639, 2.057, -0.072], [-0.326, 1.69, -1.324], [-1.107, 2.214, -2.495], [0.774, 0.751, -1.603], [1.062, 0.325, -2.843], [1.643, 0.275, -0.473], [0.922, -0.425, 0.555], [0.256, -1.515, 0.151], [-0.644, -2.128, 0.928], [-1.143, -1.521, 2.492], [0.308, -1.662, 3.489], [-2.119, -2.445, 2.99], [-1.459, -0.127, 2.393], [-0.141, 1.66, 0.799], [-1.455, 2.744, 0.102], [-1.59, 1.404, -3.041], [-0.461, 2.743, -3.197], [-1.878, 2.901, -2.154], [0.508, 0.657, -3.707], [1.878, -0.363, -3.017], [2.098, 1.112, 0.05], [2.432, -0.374, -0.858], [0.492, -1.892, -0.837], [-1.133, -3.033, 0.607], [0.589, -2.709, 3.558], [1.095, -1.063, 3.039], [0.038, -1.271, 4.468]],
 "forces": [[1.063, -0.876, 0.129], [-0.983, 0.308, 0.39], [0.415, 0.369, 1.568], [-0.258, 0.526, -1.918], [-1.312, 0.88, 0.818], [1.529, -0.599, -0.012], [-0.706, -0.464, 1.065], [0.81, 0.633, -0.367], [-1.106, -0.557, 0.991], [-0.035, -1.863, 0.617], [-1.017, -2.228, -0.989], [0.87, 1.065, -0.355], [-0.463, 0.864, -0.217], [-0.572, 0.495, -0.691], [-0.116, 0.114, -0.016], [-0.445, -0.574, -0.497], [0.244, 0.34, -0.561], [0.229, -0.282, -0.225], [0.625, -0.352, 0.462], [0.451, -0.408, -0.397], [-0.08, -0.067, -0.05], [-0.339, 0.429, 0.155], [0.083, -0.212, -0.567], [0.36, 0.449, -0.051], [-0.032, 0.817, 0.096], [1.009, 0.752, -0.425], [-0.225, 0.443, 1.045]],
 "work": [[0.006], [0.012], [0.021], [0.019], [0.02], [0.014], [0.026], [-0.001], [0.018], [0.02], [0.044], [0.015], [0.001], [0.015], [0.0], [0.004], [0.006], [0.002], [0.012], [0.006], [0.0], [0.003], [0.003], [0.005], [0.004], [0.012], [0.009]]}

Sum of the work: 0.295 eV. Energy above the relaxed shape: 0.294 eV